# Reaction enthalpies from bond strengths (computed, isolated molecules, 298.15 K, bond dissociation enthalpies in kJ/mol, ±2 kJ/mol)

CC(C)c1cc(F)[nH]n1 + BrBr (bromine) → CBr (bromomethane) + CC(Br)c1cc(F)[nH]n1
Broken: C-C in CC(C)c1cc(F)[nH]n1 328.7, Br-Br in BrBr (bromine) 192.5
Formed: C-Br in CBr (bromomethane) 293.5, C-Br in CC(Br)c1cc(F)[nH]n1 251.0
ΔH = 521.2 - 544.5 = -23.3 kJ/mol